Calculated isomers (gas phase, 298.15 K)

C8H15NO4S (±0.2 kcal/mol):

| isomer | enthalpy above the lowest of these (kcal/mol) |
| --- | --- |
| CC(C)(C)CC(=O)O/N=C/S(C)(=O)=O | 0.0 |
| CC(C)(C)CC(=O)O/N=C\S(C)(=O)=O | 2.7 |

C9H13N3OS (±0.6 kcal/mol):

| isomer | enthalpy above the lowest of these (kcal/mol) |
| --- | --- |
| O=C(Nc1ncns1)C1CCCCC1 | 0.0 |
| C=C[C@](C)(CNC(C)=O)c1ncns1 | 19.5 |
| CSc1nccc(O[C@H]2CCCN2)n1 | 21.6 |
| C=Cc1csc(NC(=O)CN(C)C)n1 | 29.8 |
| CCO[C@H]1S[C@@H]1CNc1cnccn1 | 47.9 |
| CS[C@H]1c2nncnc2[C@H]1OC(C)C | 85.9 |